# Geometry and vibrations, calculated (isolated molecules, Å, at the energy minimum)

## NCC1(CCCc2cnn[nH]2)CCCCC1, C12H22N4

Vibrational wavenumbers, cm⁻¹: 24, 71, 82, 117, 123, 162, 185, 213, 238, 257, 278, 295, 310, 326, 356, 368, 415, 444, 459, 501, 518, 603, 649, 660, 710, 732, 783, 794, 831, 835, 859, 872, 895, 920, 943, 947, 961, 980, 997, 1000, 1016, 1054, 1062, 1068, 1083, 1092, 1099, 1119, 1123, 1129, 1134, 1149, 1187, 1197, 1225, 1228, 1243, 1280, 1295, 1300, 1308, 1312, 1328, 1348, 1355, 1363, 1374, 1375, 1388, 1396, 1399, 1413, 1424, 1433, 1484, 1486, 1490, 1496, 1498, 1499, 1506, 1512, 1514, 1533, 1634, 1655, 3009, 3012, 3018, 3024, 3025, 3030, 3036, 3039, 3044, 3052, 3062, 3071, 3074, 3076, 3076, 3078, 3085, 3093, 3265, 3268, 3489, 3566
Zero-point energy: 9.349 eV
Entropy at 298.15 K (vibrations below 60 cm^-1 counted as 60): 504.7 J/(mol K)
Rotational constants (GHz): 1.294, 0.256, 0.236

38
C12H22N4
C 1.3342 -2.1927 1.9028
H 0.5569 -2.9602 1.9242
H -2.0756 1.0665 0.1260
H 1.6297 1.0722 -0.6518
N 0.4770 1.8442 0.8926
C -1.7602 0.8405 -3.3189
C -2.1523 1.4914 -1.9972
H -0.4659 2.1698 1.0714
H -1.9881 1.5058 -4.1526
C 1.2595 -1.6444 4.4745
H -3.2224 1.7024 -1.9810
H 1.0742 2.6519 1.0225
C 0.0586 -0.4359 -2.1403
N 1.0643 -0.0022 3.1206
H 1.1224 -0.6848 -2.1516
H -2.4001 -0.3202 -0.8813
C -0.2825 0.4663 -3.3250
H -0.4865 -1.3788 -2.2549
C -1.7958 0.5906 -0.8185
H -0.8042 -1.7509 0.0470
H 1.3755 -2.5992 4.9550
H 0.3237 1.3752 -3.2942
H -2.3575 -0.0654 -3.4614
C 0.5914 1.3674 -0.4940
C 1.2376 -1.4032 0.5983
H -0.6085 -0.4999 1.2447
H -1.6473 2.4566 -1.9044
H 0.9308 0.6301 2.3236
N 1.1298 -0.4978 5.1928
H 0.3810 2.1599 -1.2151
H 1.9447 -0.5724 0.6418
H -0.0256 -0.0434 -4.2548
H 2.2889 -2.7196 1.9394
H 1.5646 -2.0427 -0.2225
C -0.1776 -0.8977 0.3241
C -0.3185 0.1638 -0.7766
C 1.2170 -1.3445 3.1323
N 1.0069 0.5008 4.3627

## NC[C@]1(CCO)[C@H](N)CCS[C@H]1N, C8H19N3OS

Vibrational wavenumbers, cm⁻¹: 60, 98, 117, 137, 178, 188, 205, 231, 276, 289, 293, 310, 324, 347, 368, 378, 400, 438, 459, 476, 491, 544, 664, 681, 701, 757, 815, 830, 867, 883, 894, 909, 935, 953, 967, 987, 1005, 1054, 1076, 1092, 1100, 1107, 1131, 1142, 1170, 1184, 1200, 1213, 1232, 1240, 1278, 1295, 1316, 1328, 1342, 1365, 1386, 1398, 1413, 1420, 1430, 1444, 1470, 1487, 1494, 1499, 1513, 1524, 1643, 1659, 1662, 3011, 3020, 3027, 3029, 3045, 3048, 3056, 3073, 3077, 3088, 3098, 3110, 3475, 3493, 3500, 3506, 3574, 3575, 3588
Zero-point energy: 7.820 eV
Entropy at 298.15 K (vibrations below 60 cm^-1 counted as 60): 479.4 J/(mol K)
Rotational constants (GHz): 0.993, 0.548, 0.503

32
C8H19N3OS
C 1.1246 -0.1543 -1.3913
C 0.2146 -0.0521 -0.1486
H 1.8016 0.8838 -3.0058
H -1.1288 -2.6122 -0.5606
H -0.3971 -2.5990 2.1944
H -2.5961 -1.4230 2.5151
H -1.5250 -0.5386 -1.2960
C -1.2394 0.2350 -0.5813
C -2.0616 -1.4139 1.5665
N -0.1246 -2.5159 -0.4874
H 0.2230 -3.4130 -0.1759
H 0.7250 -0.9497 -2.0189
C 0.2422 -1.4818 0.4885
H 2.1056 -0.4855 -1.0395
H -2.3627 1.5892 -1.5926
N 1.3214 1.0956 -2.1411
H 2.3652 1.9943 -0.9436
H -0.0605 1.0717 1.6596
H 0.5665 2.8685 -0.0529
H -1.2707 2.2718 -0.6006
S -2.4449 0.1828 0.8073
C 1.2733 2.3102 0.5692
H -0.2160 -0.8839 2.5259
H 0.4152 1.4827 -2.3773
H -2.4802 -2.2174 0.9590
H 1.5569 0.4239 1.4590
N -1.4114 1.5111 -1.2542
H 1.3774 2.8632 1.5033
H 1.2908 -1.6621 0.7363
C -0.5686 -1.5998 1.7849
C 0.7389 0.9235 0.9307
O 2.5452 2.2951 -0.0322